Enthalpies of isomers, calculated (isolated molecules, 298.15 K)

C20H29NOS2 (±0.015 eV):

isomer: ΔH relative to the lowest isomer listed (eV)
- N[C@H]1COC[C@H]1CS[C@H]1CC[C@@H](Cc2cccc3c2CCSC3)C1: 0.199
- N[C@H]1COC[C@H]1CS[C@@H]1CC[C@H](Cc2cccc3c2CCSC3)C1: 0.167
- N[C@H]1COC[C@H]1CS[C@@H]1CC[C@@H](Cc2cccc3c2CCSC3)C1: 0.135
- N[C@H]1COC[C@H]1CS[C@H]1CC[C@H](Cc2cccc3c2CCSC3)C1: 0.000

C5H4BrNO3 (±0.02 eV):

- COC(=O)c1cc(Br)on1: 1.154
- COC(=O)c1cc(Br)no1: 1.127
- CC(=O)Oc1cc(Br)no1: 0.987
- CC(=O)Oc1coc(Br)n1: 0.026
- CC(=O)Oc1nc(Br)co1: 0.000

C16H14N2O3S (±0.04 eV):

- O=S(=O)(c1ccc2nonc2c1)[C@H]1CCCc2ccccc21: 2.246
- CS(=O)(=O)c1cncc2ccnc(OCc3ccccc3)c12: 0.393
- Cc1ocnc1S(=O)(=O)[C@H]1CCc2c1ncc1ccccc21: 0.000